Calculated geometry (gas phase, Å, at the energy minimum)

39
C11H21F3NOPS
C -3.202 -1.776 0.580
H 4.881 0.493 -0.985
F -2.031 2.451 0.798
H 1.629 -2.014 1.664
C -0.241 -1.442 0.795
H -2.234 -0.855 -1.090
C -0.422 0.942 -0.025
H 3.702 3.449 -1.290
H 4.634 0.104 0.735
H -4.297 -2.313 -1.191
C 1.243 -1.181 1.078
F -0.507 3.250 -0.494
H -2.766 -1.336 2.438
C 3.003 2.650 -1.536
F -2.091 2.054 -1.320
H 3.372 2.114 -2.413
H 5.226 1.691 0.276
H -1.406 0.151 1.659
C -2.463 -0.602 -0.051
H 0.365 1.295 0.643
H -0.292 -2.038 -0.118
H 2.999 -1.412 0.059
H -2.574 -2.671 0.548
C 4.554 0.885 -0.019
H -5.142 -1.186 -0.118
S 0.401 0.477 -1.577
C 2.044 0.068 -0.928
H -5.016 -2.894 0.319
C -4.495 -2.062 -0.150
H 1.372 -0.280 1.693
C -1.271 2.175 -0.270
P 2.839 1.547 -0.083
H -3.150 0.245 -0.060
O -3.564 -1.503 1.933
N 2.043 -1.156 -0.149
H 2.616 -0.127 -1.841
H 2.038 3.094 -1.769
C -1.162 -0.218 0.657
H -0.635 -2.067 1.600
SMILES: C[C@H](O)C[C@H]1CCN[C@H](P(C)C)S[C@H]1C(F)(F)F